# Computed geometry (gas phase, Å, at the energy minimum)

## O=C(CF)Cc1ccccc1, C9H9FO

20
O=C(CF)Cc1ccccc1
O 1.801 -2.264 1.068
C 1.639 -1.478 0.163
C 1.309 -2.016 -1.217
F 1.534 -1.071 -2.202
C 1.655 0.021 0.357
C 0.230 0.529 0.338
C -0.588 0.318 1.448
C -1.910 0.747 1.442
C -2.429 1.389 0.322
C -1.620 1.598 -0.789
C -0.297 1.167 -0.783
H 0.256 -2.296 -1.243
H 1.927 -2.889 -1.416
H 2.123 0.215 1.319
H 2.232 0.493 -0.436
H -0.185 -0.186 2.317
H -2.532 0.581 2.309
H -3.455 1.726 0.317
H -2.017 2.096 -1.662
H 0.328 1.321 -1.651

Rotational constants (GHz): 1.957, 0.771, 0.626

## O=C(CF)Cc1ccncc1, C8H8FNO

19
O=C(CF)Cc1ccncc1
O -2.385 -0.866 1.489
C -1.839 0.023 0.880
C -2.467 0.518 -0.410
F -1.924 1.723 -0.813
C -0.513 0.618 1.300
C 0.577 0.087 0.402
C 1.136 0.854 -0.614
C 2.120 0.291 -1.419
N 2.568 -0.959 -1.283
C 2.020 -1.690 -0.308
C 1.033 -1.221 0.548
H -3.537 0.642 -0.259
H -2.290 -0.220 -1.193
H -0.340 0.318 2.331
H -0.556 1.703 1.232
H 0.810 1.870 -0.782
H 2.569 0.873 -2.213
H 2.392 -2.701 -0.208
H 0.627 -1.864 1.317

Rotational constants (GHz): 2.004, 0.766, 0.626

## O=C(CF)c1ccccc1, C8H7FO

17
O=C(CF)c1ccccc1
O 1.969 -1.683 -0.871
C 1.610 -0.587 -0.492
C 2.672 0.485 -0.307
F 2.242 1.729 -0.730
C 0.192 -0.297 -0.156
C -0.186 0.831 0.574
C -1.521 1.024 0.911
C -2.481 0.103 0.508
C -2.108 -1.020 -0.226
C -0.776 -1.224 -0.550
H 2.939 0.556 0.749
H 3.544 0.198 -0.889
H 0.551 1.559 0.877
H -1.811 1.894 1.483
H -3.519 0.260 0.765
H -2.856 -1.735 -0.540
H -0.461 -2.095 -1.106

Rotational constants (GHz): 2.516, 0.988, 0.742